**Proton affinities (calculated, gas phase, 298.15 K, ±2 kJ/mol)**

O=S(=O)(NCBr)c1cccc(C(F)(F)F)c1:

ion formed	atom	proton affinity (kJ/mol)
O=S(=[OH+])(NCBr)c1cccc(C(F)(F)F)c1	O	778

CSc1cccc(OCC(C)C)c1:

ion formed	atom	proton affinity (kJ/mol)
C[SH+]c1cccc(OCC(C)C)c1	S	855
CSc1cccc([OH+]CC(C)C)c1	O	815

CNC(=O)Cc1ccc(C)cc1:

ion formed	atom	proton affinity (kJ/mol)
CNC(=[OH+])Cc1ccc(C)cc1	O	920

CC(=O)NC1CCC(c2ccc(C#N)cc2)C1:

ion formed	atom	proton affinity (kJ/mol)
CC(=[OH+])NC1CCC(c2ccc(C#N)cc2)C1	O	891
CC(=O)NC1CCC(c2ccc(C#[NH+])cc2)C1	N	849

CN(C)CC(=O)c1ccc(C(F)(F)F)cc1:

ion formed	atom	proton affinity (kJ/mol)
C[NH+](C)CC(=O)c1ccc(C(F)(F)F)cc1	N	958

Cn1nnnc1CCl:

ion formed	atom	proton affinity (kJ/mol)
Cn1nn[nH+]c1CCl	N	874
Cn1n[nH+]nc1CCl	N	871
Cn1[nH+]nnc1CCl	N	808

CC(=O)NCC(O)CC(N)=O:

ion formed	atom	proton affinity (kJ/mol)
CC(=O)NCC(O)CC(N)=[OH+]	O	952
CC(=[OH+])NCC(O)CC(N)=O	O	950

N#CC1CCN(O)CC1:

ion formed	atom	proton affinity (kJ/mol)
N#CC1CC[NH+](O)CC1	N	885
[NH+]#CC1CCN(O)CC1	N	807
N#CC1CCN([OH2+])CC1	O	756

CSCOC(=O)NCC(N)=O:

ion formed	atom	proton affinity (kJ/mol)
CSCOC(=O)NCC(N)=[OH+]	O	917
CSCOC(=[OH+])NCC(N)=O	O	910
C[SH+]COC(=O)NCC(N)=O	S	822

O=CC#COc1ccccc1:

ion formed	atom	proton affinity (kJ/mol)
[OH+]=CC#COc1ccccc1	O	841
O=CC#C[OH+]c1ccccc1	O	655

Sc1cnc(-c2ccccc2)cn1:

ion formed	atom	proton affinity (kJ/mol)
Sc1c[nH+]c(-c2ccccc2)cn1	N	910
Sc1cnc(-c2ccccc2)c[nH+]1	N	896
[SH2+]c1cnc(-c2ccccc2)cn1	S	775

COc1cc(C=O)ccn1:

ion formed	atom	proton affinity (kJ/mol)
COc1cc(C=O)cc[nH+]1	N	911
COc1cc(C=[OH+])ccn1	O	802
C[OH+]c1cc(C=O)ccn1	O	762